# Tautomeric equilibria (computed, gas phase, 298.15 K, ±3 kJ/mol)

tautomer A	tautomer B	ΔH (A to B) (kJ/mol)	ΔG (A to B) (kJ/mol)
N#CC1CC(c2ccccc2)CCC1=O	N#CC1=C(O)CCC(c2ccccc2)C1	2	2
N#CC1CC(c2ccccc2)CCC1=O	N#CC1CC(c2ccccc2)CC=C1O	33	33